## Conformers, computed (gas phase, atoms numbered as in the SMILES, hydrogens last, from a machine-learned potential, ±0.004 eV)

### CC#C[C@H]1C[C@H]1S(C)(=O)=O

conformer	shape	energy above the lowest (eV)
1	C5-C6-S7-C8 137°	0.000
2	C5-C6-S7-C8 -94°	0.102
3	C5-C6-S7-C8 17°	0.153

### O=C(CCF)OC[C@H]1CO1

conformer	shape	energy above the lowest (eV)
1	O1-C2-C3-C4 -37°; C2-C3-C4-F5 -69°; O1-C2-O6-C7 0°; C2-O6-C7-C8 -80°; O6-C7-C8-C9 -146°	0.000
2	O1-C2-C3-C4 39°; C2-C3-C4-F5 68°; O1-C2-O6-C7 0°; C2-O6-C7-C8 -179°; O6-C7-C8-C9 -152°	0.005
3	O1-C2-C3-C4 29°; C2-C3-C4-F5 69°; O1-C2-O6-C7 0°; C2-O6-C7-C8 -80°; O6-C7-C8-C9 -148°	0.005
4	O1-C2-C3-C4 -1°; C2-C3-C4-F5 180°; O1-C2-O6-C7 -1°; C2-O6-C7-C8 -87°; O6-C7-C8-C9 101°	0.012
5	O1-C2-C3-C4 -43°; C2-C3-C4-F5 -69°; O1-C2-O6-C7 -2°; C2-O6-C7-C8 77°; O6-C7-C8-C9 85°	0.015

19
O=C(CCF)OC[C@H]1CO1 conformer 1, 0.000 eV
O 0.89 1.11 0.56
C 0.28 0.76 -0.42
C 0.57 1.22 -1.83
C 0.99 2.67 -1.85
F -0.10 3.46 -1.53
O -0.73 -0.11 -0.40
C -1.07 -0.62 0.90
C -0.14 -1.71 1.32
C -0.64 -2.83 2.13
O -0.38 -2.99 0.73
H 1.39 0.61 -2.21
H -0.29 1.06 -2.46
H 1.77 2.87 -1.12
H 1.32 2.97 -2.84
H -2.08 -1.02 0.80
H -1.06 0.19 1.62
H 0.91 -1.44 1.40
H -1.69 -2.85 2.40
H 0.04 -3.35 2.79

19
O=C(CCF)OC[C@H]1CO1 conformer 2, 0.005 eV
O 1.65 1.03 -0.06
C 0.99 0.23 0.55
C 1.37 -0.35 1.89
C 1.99 0.70 2.77
F 1.03 1.64 3.12
O -0.17 -0.27 0.10
C -0.58 0.22 -1.18
C -1.89 -0.42 -1.51
C -2.27 -0.63 -2.90
O -1.82 -1.72 -2.09
H 2.10 -1.14 1.70
H 0.50 -0.79 2.37
H 2.79 1.23 2.25
H 2.37 0.26 3.69
H 0.17 -0.04 -1.93
H -0.67 1.31 -1.13
H -2.67 -0.30 -0.77
H -1.58 -0.34 -3.69
H -3.31 -0.65 -3.17

19
O=C(CCF)OC[C@H]1CO1 conformer 3, 0.005 eV
O 0.05 -0.22 -1.59
C -0.33 0.61 -0.80
C -1.55 1.46 -0.97
C -2.61 0.77 -1.79
F -3.13 -0.29 -1.06
O 0.32 0.91 0.33
C 1.53 0.17 0.56
C 1.24 -1.18 1.12
C 2.19 -1.80 2.04
O 0.97 -1.22 2.52
H -1.94 1.75 0.00
H -1.24 2.38 -1.49
H -2.19 0.36 -2.71
H -3.43 1.44 -2.03
H 2.09 0.76 1.29
H 2.09 0.09 -0.37
H 0.60 -1.82 0.52
H 2.24 -2.88 2.10
H 3.09 -1.27 2.32

19
O=C(CCF)OC[C@H]1CO1 conformer 4, 0.012 eV
O 1.19 -0.43 -0.19
C 0.21 -0.59 0.50
C 0.23 -0.76 1.99
C 1.64 -0.73 2.53
F 1.58 -0.88 3.91
O -1.04 -0.64 0.02
C -1.18 -0.48 -1.40
C -1.28 0.98 -1.75
C -0.13 1.70 -2.27
O -1.17 1.25 -3.14
H -0.37 0.04 2.44
H -0.26 -1.70 2.24
H 2.13 0.22 2.31
H 2.24 -1.54 2.13
H -2.10 -1.00 -1.65
H -0.34 -0.93 -1.92
H -2.07 1.53 -1.24
H -0.08 2.78 -2.15
H 0.81 1.18 -2.36